Reaction enthalpies from bond strengths (calculated, gas phase, 298.15 K, bond dissociation enthalpies in kcal/mol, from a machine-learned potential, ±0.5 kcal/mol):

CC=CC=Cc1ccc(F)cc1 + F → CC=CF + C=Cc1ccc(F)cc1
Broken: C-C in CC=CC=Cc1ccc(F)cc1 117.4, F-H in F 136.3
Formed: C-F in CC=CF 124.3, C-H in C=Cc1ccc(F)cc1 110.9
ΔH = 253.7 - 235.2 = 18.5 kcal/mol

CN(C)C=CC=CC(C)(C)C + C → CC=CC=CN(C)C + CC(C)C
Broken: C-C in CN(C)C=CC=CC(C)(C)C 98.3, C-H in C 104.7
Formed: C-C in CC=CC=CN(C)C 101.8, C-H in CC(C)C 96.8
ΔH = 203.0 - 198.6 = 4.4 kcal/mol

COC=CC=CC=O + O → COC=CC=CO + C=O
Broken: C-C in COC=CC=CC=O 100.3, O-H in O 118.6
Formed: C-O in COC=CC=CO 109.0, C-H in C=O 88.1
ΔH = 218.9 - 197.1 = 21.8 kcal/mol

COC=CC=CN + O → COC=CC=C(N)O + [H][H]
Broken: C-H in COC=CC=CN 106.7, O-H in O 118.6
Formed: C-O in COC=CC=C(N)O 110.5, H-H in [H][H] 104.1
ΔH = 225.3 - 214.6 = 10.7 kcal/mol

COC=CC=COC(C)=O + C → CC + CC(=O)OC=CC=CO
Broken: C-O in COC=CC=COC(C)=O 53.5, C-H in C 104.7
Formed: C-C in CC 90.0, O-H in CC(=O)OC=CC=CO 74.9
ΔH = 158.2 - 164.9 = -6.7 kcal/mol